Heats of reaction, computed (isolated molecules, 298.15 K, from a machine-learned potential, ±3 kJ/mol):

reaction: type, reaction enthalpy (kJ/mol), ΔG (kJ/mol)
CSCC(C)CC#N + ClCl (chlorine) → CSC(Cl)C(C)CC#N + Cl (hydrogen chloride): chlorination of a saturated carbon, -120, -118
CSCC(C)CC#N + ClCl (chlorine) → CSCC(CCl)CC#N + Cl (hydrogen chloride): chlorination of a saturated carbon, -117, -114
CSCC(C)CC#N + C (methane) → CCC#N + CCCSC: exchange of groups with methane, 23, 12
CSCC(C)CC#N + O (water) → CSCC(C)CC(N)=O: addition of water to the C≡N bond, -72, -22
CSCC(C)CC#N + OO (hydrogen peroxide) → CC(CC#N)CS(C)=O + O (water): oxidation of the sulfur atom with hydrogen peroxide, -220, -213
CSCC(C)CC#N + C (methane) → C#N (hydrogen cyanide) + CCC(C)CSC: exchange of groups with methane, 48, 45
COCNC(=O)NCS + ClCl (chlorine) → O=C(NCS)NCOCCl + Cl (hydrogen chloride): chlorination of a saturated carbon, -127, -124
COCNC(=O)NCS + ClCl (chlorine) → COCNC(=O)NC(S)Cl + Cl (hydrogen chloride): chlorination of a saturated carbon, -111, -108
COCNC(=O)NCS + O (water) → COCN + O=C(O)NCS: hydrolysis of the C(=O)-N bond, 16, 9
COCNC(=O)NCS + O (water) → COCNC(=O)O + NCS: hydrolysis of the C(=O)-N bond, 18, 10
FC1CCCC(Cl)C1 → FC1C=CCCC1 + Cl (hydrogen chloride): loss of hydrogen chloride, 72, 26
FC1CCCC(Cl)C1 → FC1CC=CCC1 + Cl (hydrogen chloride): loss of hydrogen chloride, 67, 21
FC1CCCC(Cl)C1 + O (water) → OC1CCCC(F)C1 + Cl (hydrogen chloride): exchange of chlorine for hydroxyl, 23, 27
FC1CCCC(Cl)C1 + ClCl (chlorine) → FC1CCCC(Cl)(Cl)C1 + Cl (hydrogen chloride): chlorination of a saturated carbon, -117, -114
FC1CCCC(Cl)C1 + ClCl (chlorine) → FC1CC(Cl)CCC1Cl + Cl (hydrogen chloride): chlorination of a saturated carbon, -125, -122